Computed conformers (isolated molecules, atoms numbered as in the SMILES, hydrogens last, from a machine-learned potential, ±0.004 eV)

CSC#CC[C@@H](C)n1nnc(C(C)(C)[C@H](B(O)O)N(C)C)n1:

{"conformer": "1", "shape": "C4-C5-C6-C7 -173°; C5-C6-N8-N9 116°; N10-C11-C12-C13 109°; C11-C12-C15-B16 -171°; C12-C15-B16-O17 156°", "relative_energy_ev": 0.000}
{"conformer": "2", "shape": "C4-C5-C6-C7 -177°; C5-C6-N8-N9 118°; N10-C11-C12-C13 79°; C11-C12-C15-B16 -45°; C12-C15-B16-O17 156°", "relative_energy_ev": 0.014}
{"conformer": "3", "shape": "C4-C5-C6-C7 63°; C5-C6-N8-N9 -104°; N10-C11-C12-C13 41°; C11-C12-C15-B16 -49°; C12-C15-B16-O17 -33°", "relative_energy_ev": 0.058}
{"conformer": "4", "shape": "C4-C5-C6-C7 64°; C5-C6-N8-N9 106°; N10-C11-C12-C13 92°; C11-C12-C15-B16 -170°; C12-C15-B16-O17 155°", "relative_energy_ev": 0.180}
{"conformer": "5", "shape": "C4-C5-C6-C7 62°; C5-C6-N8-N9 110°; N10-C11-C12-C13 9°; C11-C12-C15-B16 52°; C12-C15-B16-O17 -118°", "relative_energy_ev": 0.206}

CSC#Cc1cc(NC(=O)N[C@@]2(Cl)COC[C@@H]3NC[C@@H](S)[C@@H]32)n[nH]1:

{"conformer": "1", "shape": "C6-C7-N8-C9 176°; C7-N8-C9-O10 -175°; N8-C9-N11-C12 -169°; C9-N11-C12-Cl13 67°; C19-C20-S21-H40 -63°; hydrogen bond N11-H···N23 1.91 Å", "relative_energy_ev": 0.000}
{"conformer": "2", "shape": "C6-C7-N8-C9 -9°; C7-N8-C9-O10 1°; N8-C9-N11-C12 -168°; C9-N11-C12-Cl13 63°; C19-C20-S21-H40 169°", "relative_energy_ev": 0.073}
{"conformer": "3", "shape": "C6-C7-N8-C9 10°; C7-N8-C9-O10 0°; N8-C9-N11-C12 10°; C9-N11-C12-Cl13 -62°; C19-C20-S21-H40 60°", "relative_energy_ev": 0.116}
{"conformer": "4", "shape": "C6-C7-N8-C9 10°; C7-N8-C9-O10 0°; N8-C9-N11-C12 4°; C9-N11-C12-Cl13 -62°; C19-C20-S21-H40 -62°", "relative_energy_ev": 0.122}
{"conformer": "5", "shape": "C6-C7-N8-C9 -9°; C7-N8-C9-O10 4°; N8-C9-N11-C12 -168°; C9-N11-C12-Cl13 64°; C19-C20-S21-H40 59°", "relative_energy_ev": 0.134}

CSC#Cc1cc(NC(=O)N[C@@]2(Cl)COC[C@@H]3NC[C@H](S)[C@H]32)n[nH]1:

{"conformer": "1", "shape": "C6-C7-N8-C9 2°; C7-N8-C9-O10 0°; N8-C9-N11-C12 169°; C9-N11-C12-Cl13 -63°; C19-C20-S21-H40 -171°; N11 on C12 axial; Cl13 on C12 equatorial; N18 on C17 equatorial; C20 on C22 equatorial", "relative_energy_ev": 0.000}
{"conformer": "2", "shape": "C6-C7-N8-C9 -164°; C7-N8-C9-O10 165°; N8-C9-N11-C12 162°; C9-N11-C12-Cl13 -70°; C19-C20-S21-H40 -165°; hydrogen bond N11-H···N23 1.86 Å", "relative_energy_ev": 0.002}
{"conformer": "3", "shape": "C6-C7-N8-C9 -1°; C7-N8-C9-O10 -3°; N8-C9-N11-C12 -21°; C9-N11-C12-Cl13 64°; C19-C20-S21-H40 68°; N11 on C12 axial; Cl13 on C12 equatorial; N18 on C17 equatorial; C20 on C22 equatorial", "relative_energy_ev": 0.035}
{"conformer": "4", "shape": "C6-C7-N8-C9 -167°; C7-N8-C9-O10 169°; N8-C9-N11-C12 165°; C9-N11-C12-Cl13 -74°; C19-C20-S21-H40 -68°; hydrogen bond N11-H···N23 1.90 Å", "relative_energy_ev": 0.062}
{"conformer": "5", "shape": "C6-C7-N8-C9 -7°; C7-N8-C9-O10 2°; N8-C9-N11-C12 -167°; C9-N11-C12-Cl13 52°; C19-C20-S21-H40 -53°; N11 on C12 axial; Cl13 on C12 equatorial; N18 on C17 equatorial; C20 on C22 equatorial", "relative_energy_ev": 0.077}